Conformers, computed (isolated molecules, atoms numbered as in the SMILES, hydrogens last, ±0.1 kcal/mol):

**O=C(CC(F)F)[C@@H](O)c1ccc(Cl)cc1**

| conformer | shape | relative energy (kcal/mol) |
| --- | --- | --- |
| 1 | O1-C2-C3-C4 31°; C2-C3-C4-F5 -173°; O1-C2-C7-O8 2°; C2-C7-O8-H20 -7°; C2-C7-C9-C10 102°; hydrogen bond O8-H···O1 1.99 Å | 0.00 |
| 2 | O1-C2-C3-C4 36°; C2-C3-C4-F5 69°; O1-C2-C7-O8 1°; C2-C7-O8-H20 -6°; C2-C7-C9-C10 -78°; hydrogen bond O8-H···O1 1.99 Å | 0.01 |
| 3 | O1-C2-C3-C4 -36°; C2-C3-C4-F5 -67°; O1-C2-C7-O8 -4°; C2-C7-O8-H20 0°; C2-C7-C9-C10 111°; hydrogen bond O8-H···O1 1.99 Å | 0.50 |
| 4 | O1-C2-C3-C4 107°; C2-C3-C4-F5 -49°; O1-C2-C7-O8 -2°; C2-C7-O8-H20 -3°; C2-C7-C9-C10 100°; hydrogen bond O8-H···O1 1.97 Å | 1.17 |
| 5 | O1-C2-C3-C4 139°; C2-C3-C4-F5 -56°; O1-C2-C7-O8 0°; C2-C7-O8-H20 -4°; C2-C7-C9-C10 121°; hydrogen bond O8-H···O1 1.97 Å | 1.80 |

**CO[C@@H]1CCN(N(C)C)C(=O)C1**

| conformer | shape | relative energy (kcal/mol) |
| --- | --- | --- |
| 1 | C1-O2-C3-C4 -71°; C5-N6-N7-C8 127° | 0.00 |
| 2 | C1-O2-C3-C4 -171°; C5-N6-N7-C8 109° | 0.35 |
| 3 | C1-O2-C3-C4 54°; C5-N6-N7-C8 -125° | 2.71 |
| 4 | C1-O2-C3-C4 -172°; C5-N6-N7-C8 -119° | 2.99 |

**C[C@@H](CCN)N=[N+]=[N-]**

| conformer | shape | relative energy (kcal/mol) |
| --- | --- | --- |
| 1 | C1-C2-C3-C4 179°; C2-C3-C4-N5 57°; C3-C4-N5-H17 72°; C1-C2-N6-N7 144° | 0.00 |
| 2 | C1-C2-C3-C4 -175°; C2-C3-C4-N5 178°; C3-C4-N5-H17 66°; C1-C2-N6-N7 67° | 0.72 |
| 3 | C1-C2-C3-C4 -175°; C2-C3-C4-N5 180°; C3-C4-N5-H17 -55°; C1-C2-N6-N7 66° | 0.87 |
| 4 | C1-C2-C3-C4 -177°; C2-C3-C4-N5 179°; C3-C4-N5-H17 -69°; C1-C2-N6-N7 -64° | 0.95 |
| 5 | C1-C2-C3-C4 -176°; C2-C3-C4-N5 -180°; C3-C4-N5-H17 -55°; C1-C2-N6-N7 -64° | 1.11 |

**O=C(O)N1CCN(F)CC1**

| conformer | shape | relative energy (kcal/mol) |
| --- | --- | --- |
| 1 | O1-C2-O3-H11 1°; O1-C2-N4-C5 4° | 0.00 |
| 2 | O1-C2-O3-H11 -1°; O1-C2-N4-C5 -11° | 0.03 |
| 3 | O1-C2-O3-H11 0°; O1-C2-N4-C5 -7° | 0.86 |
| 4 | O1-C2-O3-H11 1°; O1-C2-N4-C5 9° | 0.88 |
| 5 | O1-C2-O3-H11 -1°; O1-C2-N4-C5 -178° | 5.95 |

**OCN1CC1**

| conformer | shape | relative energy (kcal/mol) |
| --- | --- | --- |
| 1 | H6-O1-C2-N3 51°; O1-C2-N3-C4 154° | 0.00 |
| 2 | H6-O1-C2-N3 -177°; O1-C2-N3-C4 36° | 1.68 |
| 3 | H6-O1-C2-N3 -177°; O1-C2-N3-C4 -153° | 3.43 |

**OB(O)[C@@H](F)CC1CC1**

| conformer | shape | relative energy (kcal/mol) |
| --- | --- | --- |
| 1 | H10-O1-B2-O3 -179°; O1-B2-O3-H11 0°; O1-B2-C4-F5 -3°; B2-C4-C6-C7 -58°; C4-C6-C7-C8 155° | 0.00 |
| 2 | H10-O1-B2-O3 179°; O1-B2-O3-H11 1°; O1-B2-C4-F5 0°; B2-C4-C6-C7 -52°; C4-C6-C7-C8 -153° | 0.87 |
| 3 | H10-O1-B2-O3 0°; O1-B2-O3-H11 -175°; O1-B2-C4-F5 161°; B2-C4-C6-C7 62°; C4-C6-C7-C8 -162° | 2.22 |
| 4 | H10-O1-B2-O3 0°; O1-B2-O3-H11 178°; O1-B2-C4-F5 -9°; B2-C4-C6-C7 -57°; C4-C6-C7-C8 87° | 5.03 |